Tautomeric equilibria (calculated, isolated molecules, 298.15 K, ±0.4 kcal/mol):

| tautomer A | tautomer B | ΔH (A to B) (kcal/mol) | ΔG (A to B) (kcal/mol) |
| --- | --- | --- | --- |
| O=C(O)CC(O)c1ccncc1 | OC(O)=CC(O)c1ccncc1 | 24.7 | 24.7 |
| O=C(O)CCC(O)CO | OCC(O)CC=C(O)O | 24.2 | 23.8 |
| O=CCC(O)C(F)(F)F | OC=CC(O)C(F)(F)F | 7.7 | 7.9 |
| O=CCC(O)C(F)F | OC=CC(O)C(F)F | 7.4 | 7.5 |
| O=CCC(O)C1CC1 | OC=CC(O)C1CC1 | 7.4 | 7.5 |
| O=CCC(O)C1CCC1 | OC=CC(O)C1CCC1 | 8.2 | 8.2 |
| O=CCC(O)C1CO1 | OC=CC(O)C1CO1 | 6.2 | 6.9 |
| O=CCC(O)CF | OC=CC(O)CF | 9.4 | 9.6 |